Conformers (computed, gas phase, atoms numbered as in the SMILES, hydrogens last, ±0.1 kcal/mol)

CC(=O)CC(=N)CC(C)C:

{"conformer": "1", "shape": "C1-C2-C4-C5 -76°; C2-C4-C5-N6 81°; C4-C5-C7-C8 64°; C5-C7-C8-C9 -176°", "relative_energy_kcal_per_mol": 0.00}
{"conformer": "2", "shape": "C1-C2-C4-C5 88°; C2-C4-C5-N6 -97°; C4-C5-C7-C8 74°; C5-C7-C8-C9 61°", "relative_energy_kcal_per_mol": 0.05}
{"conformer": "3", "shape": "C1-C2-C4-C5 -89°; C2-C4-C5-N6 95°; C4-C5-C7-C8 161°; C5-C7-C8-C9 -68°", "relative_energy_kcal_per_mol": 0.13}
{"conformer": "4", "shape": "C1-C2-C4-C5 -87°; C2-C4-C5-N6 104°; C4-C5-C7-C8 -104°; C5-C7-C8-C9 -177°", "relative_energy_kcal_per_mol": 0.96}
{"conformer": "5", "shape": "C1-C2-C4-C5 77°; C2-C4-C5-N6 -121°; C4-C5-C7-C8 58°; C5-C7-C8-C9 57°", "relative_energy_kcal_per_mol": 1.34}

c1nc(CNc2nncc3c2CS3)n[nH]1:

{"conformer": "1", "shape": "N2-C3-C4-N5 66°; C3-C4-N5-C6 65°; C4-N5-C6-N7 -151°", "relative_energy_kcal_per_mol": 0.00}
{"conformer": "2", "shape": "N2-C3-C4-N5 -89°; C3-C4-N5-C6 68°; C4-N5-C6-N7 -152°", "relative_energy_kcal_per_mol": 0.38}
{"conformer": "3", "shape": "N2-C3-C4-N5 31°; C3-C4-N5-C6 -172°; C4-N5-C6-N7 -13°", "relative_energy_kcal_per_mol": 0.75}
{"conformer": "4", "shape": "N2-C3-C4-N5 172°; C3-C4-N5-C6 171°; C4-N5-C6-N7 10°", "relative_energy_kcal_per_mol": 1.13}
{"conformer": "5", "shape": "N2-C3-C4-N5 31°; C3-C4-N5-C6 67°; C4-N5-C6-N7 20°", "relative_energy_kcal_per_mol": 1.47}

CS(=O)(=O)C/C=C\c1ccncc1C(N)=O:

{"conformer": "1", "shape": "C1-S2-C5-C6 -178°; S2-C5-C6-C7 102°; C6-C7-C8-C9 58°; C12-C13-C14-N15 -139°; C13-C14-N15-H27 173°; hydrogen bond N15-H···O4 2.02 Å", "relative_energy_kcal_per_mol": 0.00}
{"conformer": "2", "shape": "C1-S2-C5-C6 64°; S2-C5-C6-C7 98°; C6-C7-C8-C9 58°; C12-C13-C14-N15 -139°; C13-C14-N15-H27 171°; hydrogen bond N15-H···O4 2.00 Å", "relative_energy_kcal_per_mol": 0.67}
{"conformer": "3", "shape": "C1-S2-C5-C6 -163°; S2-C5-C6-C7 130°; C6-C7-C8-C9 126°; C12-C13-C14-N15 122°; C13-C14-N15-H27 160°", "relative_energy_kcal_per_mol": 1.26}

CCc1cccc(CCC(=O)OC)c1:

{"conformer": "1", "shape": "C1-C2-C3-C4 -108°; C6-C7-C8-C9 84°; C7-C8-C9-C10 65°; C8-C9-C10-O11 42°; C9-C10-O12-C13 -179°", "relative_energy_kcal_per_mol": 0.00}
{"conformer": "2", "shape": "C1-C2-C3-C4 -101°; C6-C7-C8-C9 83°; C7-C8-C9-C10 68°; C8-C9-C10-O11 32°; C9-C10-O12-C13 -179°", "relative_energy_kcal_per_mol": 0.03}
{"conformer": "3", "shape": "C1-C2-C3-C4 -91°; C6-C7-C8-C9 86°; C7-C8-C9-C10 68°; C8-C9-C10-O11 37°; C9-C10-O12-C13 -178°", "relative_energy_kcal_per_mol": 0.06}
{"conformer": "4", "shape": "C1-C2-C3-C4 90°; C6-C7-C8-C9 84°; C7-C8-C9-C10 69°; C8-C9-C10-O11 36°; C9-C10-O12-C13 -178°", "relative_energy_kcal_per_mol": 0.24}
{"conformer": "5", "shape": "C1-C2-C3-C4 -86°; C6-C7-C8-C9 97°; C7-C8-C9-C10 -69°; C8-C9-C10-O11 -32°; C9-C10-O12-C13 178°", "relative_energy_kcal_per_mol": 0.35}

NC[C@@H](Oc1nnon1)OC(F)(F)F:

{"conformer": "1", "shape": "H15-N1-C2-C3 -78°; N1-C2-C3-O4 61°; C2-C3-O4-C5 -137°; C3-O4-C5-N6 5°; C2-C3-O10-C11 156°", "relative_energy_kcal_per_mol": 0.00}
{"conformer": "2", "shape": "H15-N1-C2-C3 57°; N1-C2-C3-O4 179°; C2-C3-O4-C5 -92°; C3-O4-C5-N6 7°; C2-C3-O10-C11 150°", "relative_energy_kcal_per_mol": 0.85}
{"conformer": "3", "shape": "H15-N1-C2-C3 -165°; N1-C2-C3-O4 180°; C2-C3-O4-C5 -94°; C3-O4-C5-N6 9°; C2-C3-O10-C11 152°", "relative_energy_kcal_per_mol": 0.92}
{"conformer": "4", "shape": "H15-N1-C2-C3 59°; N1-C2-C3-O4 -59°; C2-C3-O4-C5 -92°; C3-O4-C5-N6 6°; C2-C3-O10-C11 151°", "relative_energy_kcal_per_mol": 0.96}
{"conformer": "5", "shape": "H15-N1-C2-C3 171°; N1-C2-C3-O4 -57°; C2-C3-O4-C5 -82°; C3-O4-C5-N6 -176°; C2-C3-O10-C11 151°", "relative_energy_kcal_per_mol": 1.13}

19
NC[C@@H](Oc1nnon1)OC(F)(F)F conformer 1, 0.00 kcal/mol
N 1.426 1.190 1.813
C 0.025 0.806 1.823
C -0.333 0.278 0.457
O 0.487 -0.863 0.225
C 1.050 -1.008 -0.967
N 0.989 -0.091 -1.990
N 1.656 -0.572 -2.943
O 2.155 -1.794 -2.551
N 1.752 -2.057 -1.275
O -1.684 -0.130 0.513
C -2.359 -0.157 -0.655
F -3.592 -0.542 -0.401
F -2.397 1.041 -1.240
F -1.819 -1.003 -1.533
H 2.017 0.374 1.890
H 1.637 1.789 2.597
H -0.244 0.041 2.558
H -0.591 1.683 2.007
H -0.173 1.015 -0.326

19
NC[C@@H](Oc1nnon1)OC(F)(F)F conformer 2, 0.85 kcal/mol
N -2.081 1.491 -0.794
C -1.231 1.102 0.308
C -0.348 -0.097 0.028
O 0.475 -0.384 1.165
C 1.663 0.194 1.186
N 2.089 1.130 0.273
N 3.258 1.460 0.614
O 3.593 0.752 1.742
N 2.557 -0.061 2.097
O -1.181 -1.216 -0.132
C -0.720 -2.181 -0.959
F -1.554 -3.196 -0.902
F 0.499 -2.597 -0.628
F -0.655 -1.754 -2.223
H -2.675 0.727 -1.083
H -1.539 1.786 -1.594
H -1.842 0.859 1.177
H -0.586 1.937 0.578
H 0.279 0.049 -0.852

19
NC[C@@H](Oc1nnon1)OC(F)(F)F conformer 3, 0.92 kcal/mol
N -1.515 1.960 0.737
C -1.478 0.701 0.016
C -0.039 0.282 -0.148
O 0.034 -0.964 -0.851
C 0.083 -2.058 -0.111
N -0.107 -2.087 1.251
N -0.006 -3.293 1.602
O 0.241 -4.050 0.482
N 0.298 -3.239 -0.613
O 0.583 1.227 -0.981
C 1.914 1.396 -0.801
F 2.340 2.228 -1.728
F 2.588 0.253 -0.900
F 2.190 1.911 0.395
H -2.447 2.152 1.072
H -1.245 2.723 0.133
H -1.934 0.713 -0.978
H -1.973 -0.065 0.612
H 0.471 0.209 0.811

19
NC[C@@H](Oc1nnon1)OC(F)(F)F conformer 4, 0.96 kcal/mol
N -0.178 2.340 -1.143
C 0.637 1.584 -0.219
C 0.412 0.085 -0.231
O -0.957 -0.218 0.083
C -1.235 -0.436 1.356
N -0.339 -0.281 2.389
N -0.961 -0.567 3.449
O -2.251 -0.900 3.116
N -2.412 -0.811 1.765
O 0.603 -0.376 -1.544
C 1.040 -1.649 -1.664
F 0.270 -2.517 -1.013
F 2.278 -1.790 -1.182
F 1.049 -1.955 -2.943
H -1.160 2.199 -0.952
H -0.011 2.037 -2.093
H 0.456 1.934 0.798
H 1.691 1.756 -0.438
H 1.068 -0.435 0.466

OCCSCC1CCC1:

{"conformer": "1", "shape": "H10-O1-C2-C3 -48°; O1-C2-C3-S4 57°; C2-C3-S4-C5 74°; C3-S4-C5-C6 76°; S4-C5-C6-C7 65°", "relative_energy_kcal_per_mol": 0.00}
{"conformer": "2", "shape": "H10-O1-C2-C3 -51°; O1-C2-C3-S4 58°; C2-C3-S4-C5 78°; C3-S4-C5-C6 95°; S4-C5-C6-C7 59°", "relative_energy_kcal_per_mol": 0.76}
{"conformer": "3", "shape": "H10-O1-C2-C3 -51°; O1-C2-C3-S4 65°; C2-C3-S4-C5 -148°; C3-S4-C5-C6 -67°; S4-C5-C6-C7 -63°", "relative_energy_kcal_per_mol": 0.85}
{"conformer": "4", "shape": "H10-O1-C2-C3 -49°; O1-C2-C3-S4 57°; C2-C3-S4-C5 76°; C3-S4-C5-C6 -179°; S4-C5-C6-C7 -52°", "relative_energy_kcal_per_mol": 1.18}
{"conformer": "5", "shape": "H10-O1-C2-C3 -61°; O1-C2-C3-S4 55°; C2-C3-S4-C5 -100°; C3-S4-C5-C6 178°; S4-C5-C6-C7 68°", "relative_energy_kcal_per_mol": 1.28}